## Computed reaction enthalpies from bond strengths (isolated molecules, 298.15 K, bond dissociation enthalpies in kcal/mol, machine-learned potential, ±0.5 kcal/mol)

CC(=O)OC(CO)CO + [H][H] (hydrogen) -> OCCCO + CC(=O)O (acetic acid): ΔH -15.2 kcal/mol
  broken: C-O in CC(=O)OC(CO)CO 91.0, H-H in [H][H] (hydrogen) 104.1
  formed: C-H in OCCCO 101.0, O-H in CC(=O)O (acetic acid) 109.3

CCc1ccc2cccc(OC)c2c1 + [H][H] (hydrogen) -> C (methane) + CCc1ccc2cccc(O)c2c1: ΔH -22.9 kcal/mol
  broken: C-O in CCc1ccc2cccc(OC)c2c1 58.9, H-H in [H][H] (hydrogen) 104.1
  formed: C-H in C (methane) 104.7, O-H in CCc1ccc2cccc(O)c2c1 81.2